Deprotonation enthalpies, calculated (gas phase, 298.15 K, ±2 kJ/mol)

**O=C1CCCN1[N+](=O)[O-]**

ion formed	atom	deprotonation enthalpy (kJ/mol)
O=C1[CH-]CCN1[N+](=O)[O-]	C	1475.2

**Nc1cccc(C=CCBr)c1**

ion formed	atom	deprotonation enthalpy (kJ/mol)
[NH-]c1cccc(C=CCBr)c1	N	1508.9